Tautomers, computed (gas phase, 298.15 K, from a machine-learned potential, ±1.4 kJ/mol):

tautomer A              tautomer B              ΔH (A to B) (kJ/mol)  ΔG (A to B) (kJ/mol)
C#Cc1cc(OC(C)=O)n[nH]1  C#Cc1cc(OC(=C)O)[nH]n1  122                   122
C#Cc1cc(OC(C)=O)n[nH]1  C#Cc1cc(OC(=C)O)n[nH]1  98                    102
C#Cc1cc(OC(C)=O)n[nH]1  C#Cc1cc(OC(C)=O)[nH]n1  5                     6
CCC(N)C(N)=O            CC=C(N)C(N)O            97                    94
CCC(N)C(N)=O            CCC(N)=C(N)O            89                    89
CCC(N)C(N)=O            CCC(=N)C(N)O            81                    80
CCC(N)C(N)=O            CCC(N)C(=N)O            52                    53